**Calculated conformers (gas phase, atoms numbered as in the SMILES, hydrogens last, from a machine-learned potential, ±0.4 kJ/mol)**

**CN(C)[C@H](F)O[C@]1(CN)COC[C@@H]1[N+](=O)[O-]**

{"conformer": "1", "shape": "C1-N2-C4-F5 62°; N2-C4-O6-C7 -157°; C4-O6-C7-C8 -56°; O6-C7-C8-N9 78°; C7-C8-N9-H26 150°", "relative_energy_kj_per_mol": 0.00}
{"conformer": "2", "shape": "C1-N2-C4-F5 66°; N2-C4-O6-C7 -167°; C4-O6-C7-C8 -51°; O6-C7-C8-N9 79°; C7-C8-N9-H26 -92°", "relative_energy_kj_per_mol": 0.56}
{"conformer": "3", "shape": "C1-N2-C4-F5 63°; N2-C4-O6-C7 -155°; C4-O6-C7-C8 -55°; O6-C7-C8-N9 -61°; C7-C8-N9-H26 78°", "relative_energy_kj_per_mol": 2.59}
{"conformer": "4", "shape": "C1-N2-C4-F5 -64°; N2-C4-O6-C7 -173°; C4-O6-C7-C8 63°; O6-C7-C8-N9 57°; C7-C8-N9-H26 -59°", "relative_energy_kj_per_mol": 2.75}
{"conformer": "5", "shape": "C1-N2-C4-F5 67°; N2-C4-O6-C7 -166°; C4-O6-C7-C8 -52°; O6-C7-C8-N9 -61°; C7-C8-N9-H26 -162°", "relative_energy_kj_per_mol": 4.07}

**CN(C)[C@H](F)O[C@@]1(CN)COC[C@H]1[N+](=O)[O-]**

{"conformer": "1", "shape": "C1-N2-C4-F5 -169°; N2-C4-O6-C7 -157°; C4-O6-C7-C8 -72°; O6-C7-C8-N9 -57°; C7-C8-N9-H26 67°", "relative_energy_kj_per_mol": 0.00}
{"conformer": "2", "shape": "C1-N2-C4-F5 62°; N2-C4-O6-C7 -179°; C4-O6-C7-C8 -100°; O6-C7-C8-N9 -160°; C7-C8-N9-H26 -151°", "relative_energy_kj_per_mol": 2.87}
{"conformer": "3", "shape": "C1-N2-C4-F5 67°; N2-C4-O6-C7 -155°; C4-O6-C7-C8 -59°; O6-C7-C8-N9 -164°; C7-C8-N9-H26 92°", "relative_energy_kj_per_mol": 7.18}
{"conformer": "4", "shape": "C1-N2-C4-F5 -66°; N2-C4-O6-C7 176°; C4-O6-C7-C8 38°; O6-C7-C8-N9 -92°; C7-C8-N9-H26 -172°", "relative_energy_kj_per_mol": 7.91}
{"conformer": "5", "shape": "C1-N2-C4-F5 -68°; N2-C4-O6-C7 -94°; C4-O6-C7-C8 -73°; O6-C7-C8-N9 -49°; C7-C8-N9-H26 46°", "relative_energy_kj_per_mol": 10.57}

**CN(C)[C@H](F)[Si@](C)(CSc1ccccc1)c1nc[nH]n1**

{"conformer": "1", "shape": "C1-N2-C4-F5 65°; N2-C4-Si6-C7 -40°; C4-Si6-C8-S9 69°; Si6-C8-S9-C10 -176°; C8-S9-C10-C11 -3°", "relative_energy_kj_per_mol": 0.00}
{"conformer": "2", "shape": "C1-N2-C4-F5 -68°; N2-C4-Si6-C7 87°; C4-Si6-C8-S9 -57°; Si6-C8-S9-C10 -85°; C8-S9-C10-C11 -54°", "relative_energy_kj_per_mol": 0.75}
{"conformer": "3", "shape": "C1-N2-C4-F5 64°; N2-C4-Si6-C7 82°; C4-Si6-C8-S9 -176°; Si6-C8-S9-C10 178°; C8-S9-C10-C11 2°", "relative_energy_kj_per_mol": 1.08}
{"conformer": "4", "shape": "C1-N2-C4-F5 -65°; N2-C4-Si6-C7 -44°; C4-Si6-C8-S9 165°; Si6-C8-S9-C10 174°; C8-S9-C10-C11 -178°", "relative_energy_kj_per_mol": 3.10}
{"conformer": "5", "shape": "C1-N2-C4-F5 66°; N2-C4-Si6-C7 -43°; C4-Si6-C8-S9 172°; Si6-C8-S9-C10 -73°; C8-S9-C10-C11 149°", "relative_energy_kj_per_mol": 4.22}

**CN(C)[C@H](F)[Si@@](C)(CSc1ccccc1)c1nc[nH]n1**

{"conformer": "1", "shape": "C1-N2-C4-F5 -64°; N2-C4-Si6-C7 76°; C4-Si6-C8-S9 -161°; Si6-C8-S9-C10 -54°; C8-S9-C10-C11 127°", "relative_energy_kj_per_mol": 0.00}
{"conformer": "2", "shape": "C1-N2-C4-F5 -63°; N2-C4-Si6-C7 76°; C4-Si6-C8-S9 -180°; Si6-C8-S9-C10 -79°; C8-S9-C10-C11 -65°", "relative_energy_kj_per_mol": 0.65}
{"conformer": "3", "shape": "C1-N2-C4-F5 -65°; N2-C4-Si6-C7 -159°; C4-Si6-C8-S9 -165°; Si6-C8-S9-C10 -75°; C8-S9-C10-C11 110°", "relative_energy_kj_per_mol": 1.29}
{"conformer": "4", "shape": "C1-N2-C4-F5 63°; N2-C4-Si6-C7 -29°; C4-Si6-C8-S9 -172°; Si6-C8-S9-C10 -179°; C8-S9-C10-C11 180°", "relative_energy_kj_per_mol": 9.32}

**CN(C)[C@H](N(C/C=N/O)c1cn[nH]n1)[Si](C)(C)c1ncsn1**

{"conformer": "1", "shape": "C1-N2-C4-N5 56°; N2-C4-N5-C6 -91°; C4-N5-C6-C7 -96°; N5-C6-C7-N8 130°; C7-N8-O9-H33 176°", "relative_energy_kj_per_mol": 0.00}
{"conformer": "2", "shape": "C1-N2-C4-N5 -67°; N2-C4-N5-C6 -43°; C4-N5-C6-C7 -130°; N5-C6-C7-N8 -119°; C7-N8-O9-H33 -178°", "relative_energy_kj_per_mol": 0.40}
{"conformer": "3", "shape": "C1-N2-C4-N5 62°; N2-C4-N5-C6 -87°; C4-N5-C6-C7 -103°; N5-C6-C7-N8 130°; C7-N8-O9-H33 175°", "relative_energy_kj_per_mol": 5.18}
{"conformer": "4", "shape": "C1-N2-C4-N5 61°; N2-C4-N5-C6 -90°; C4-N5-C6-C7 -100°; N5-C6-C7-N8 127°; C7-N8-O9-H33 175°", "relative_energy_kj_per_mol": 7.01}
{"conformer": "5", "shape": "C1-N2-C4-N5 58°; N2-C4-N5-C6 -93°; C4-N5-C6-C7 126°; N5-C6-C7-N8 -124°; C7-N8-O9-H33 180°", "relative_energy_kj_per_mol": 7.81}